Computed proton affinities (isolated molecules, 298.15 K, ±2 kJ/mol):

**CC(=O)NCNC(=O)C(N)CN**

ion formed	atom	proton affinity (kJ/mol)
CC(=O)NCNC(=O)C([NH3+])CN	N	985
CC(=O)NCNC(=O)C(N)C[NH3+]	N	971
CC(=O)NCNC(=[OH+])C(N)CN	O	970
CC(=[OH+])NCNC(=O)C(N)CN	O	965

**CC(=O)NCNC(=O)C(N)CO**

ion formed	atom	proton affinity (kJ/mol)
CC(=O)NCNC(=[OH+])C(N)CO	O	961
CC(=O)NCNC(=O)C([NH3+])CO	N	940
CC(=[OH+])NCNC(=O)C(N)CO	O	937

**CC(=O)NCNC(=O)C(N)Cl**

ion formed	atom	proton affinity (kJ/mol)
CC(=O)NCNC(=[OH+])C(N)Cl	O	920
CC(=O)NCNC(=O)C([NH3+])Cl	N	913
CC(=[OH+])NCNC(=O)C(N)Cl	O	883

**CC(=O)NCNC(=O)C(N)F**

ion formed	atom	proton affinity (kJ/mol)
CC(=[OH+])NCNC(=O)C(N)F	O	928
CC(=O)NCNC(=[OH+])C(N)F	O	926
CC(=O)NCNC(=O)C([NH3+])F	N	911

**CC(=O)NCNC(=O)C(N)N**

ion formed	atom	proton affinity (kJ/mol)
CC(=O)NCNC(=O)C(N)[NH3+]	N	957
CC(=O)NCNC(=[OH+])C(N)N	O	943

**CC(=O)NCNC(=O)C(N)N(C)C**

ion formed	atom	proton affinity (kJ/mol)
CC(=O)NCNC(=O)C(N)[NH+](C)C	N	978
CC(=O)NCNC(=O)C([NH3+])N(C)C	N	958
CC(=O)NCNC(=[OH+])C(N)N(C)C	O	946
CC(=[OH+])NCNC(=O)C(N)N(C)C	O	942

**CC(=O)NCNC(=O)C(N)OC(C)=O**

ion formed	atom	proton affinity (kJ/mol)
CC(=O)OC(N)C(=O)NCNC(C)=[OH+]	O	951
CC(=O)NCNC(=O)C([NH3+])OC(C)=O	N	925
CC(=O)NCNC(=[OH+])C(N)OC(C)=O	O	915
CC(=O)NCNC(=O)C(N)OC(C)=[OH+]	O	897

**CC(=O)NCNC(=O)C(N)Oc1ccccc1**

ion formed	atom	proton affinity (kJ/mol)
CC(=O)NCNC(=O)C([NH3+])Oc1ccccc1	N	946
CC(=[OH+])NCNC(=O)C(N)Oc1ccccc1	O	939
CC(=O)NCNC(=[OH+])C(N)Oc1ccccc1	O	924